Reaction energies (calculated, isolated molecules, 298.15 K, ±2 kJ/mol)

reaction,type,reaction enthalpy (kJ/mol),Gibbs energy of reaction (kJ/mol)
FCCCC1CO1 + ClCl (chlorine) ⇌ FCC(Cl)CC1CO1 + Cl (hydrogen chloride),chlorination of a saturated carbon,-125.0,-122.0
FCCCC1CO1 + O (water) ⇌ OCC(O)CCCF,opening of the epoxide with water,-95.1,-47.4
FCCCS + ClCl (chlorine) ⇌ FCCC(S)Cl + Cl (hydrogen chloride),chlorination of a saturated carbon,-118.6,-116.2
FCCCS + C (methane) ⇌ CCCS + CF (fluoromethane),exchange of groups with methane,25.7,19.9
N#CCCB(O)O + ClCl (chlorine) ⇌ N#CC(Cl)CB(O)O + Cl (hydrogen chloride),chlorination of a saturated carbon,-100.7,-98.5
N#CCCB(O)O + C (methane) ⇌ C#N (hydrogen cyanide) + CCCB(O)O,exchange of groups with methane,48.5,45.8
N#CCCC#N + C (methane) ⇌ CC#N (acetonitrile) + CCC#N,exchange of groups with methane,-6.1,-12.1
N#CCCC#N + ClCl (chlorine) ⇌ N#CCC(Cl)C#N + Cl (hydrogen chloride),chlorination of a saturated carbon,-90.6,-90.1
N#CCCCC#N + C (methane) ⇌ CC#N (acetonitrile) + CCCC#N,exchange of groups with methane,4.4,-2.6
N#CCCCC#N + ClCl (chlorine) ⇌ N#CCCC(Cl)C#N + Cl (hydrogen chloride),chlorination of a saturated carbon,-97.0,-96.4
N#CCCCC=O + CN (methylamine) ⇌ CN=CCCCC#N + O (water),imine formation with methylamine,-22.4,-16.3
N#CCCCC=O + C#N (hydrogen cyanide) ⇌ N#CCCCC(O)C#N,addition of hydrogen cyanide to the carbonyl group,-48.7,-3.9